**Computed geometry and vibrations (gas phase, Å, at the energy minimum)**

**CC(C)(C)[C@@H]1N[C@H]1c1ccc(C(F)(F)F)cc1, C13H16F3N**

33
C13H16F3N
C -3.4441 0.9421 1.5338
C -2.3807 -0.1465 1.3959
C -1.6758 -0.3645 2.7322
C -3.0415 -1.4425 0.9382
C -1.3521 0.3470 0.3961
N -1.7071 0.3254 -1.0227
C -0.6008 -0.5261 -0.5404
C 0.8036 -0.2199 -0.9053
C 1.6897 -1.2678 -1.1469
C 3.0158 -1.0226 -1.4842
C 3.4659 0.2857 -1.5890
C 4.8969 0.5814 -1.9196
F 5.5325 -0.4831 -2.4167
F 5.0041 1.5673 -2.8198
F 5.5836 0.9773 -0.8367
C 2.5931 1.3459 -1.3571
C 1.2739 1.0920 -1.0196
H -4.1987 0.6504 2.2648
H -3.0002 1.8831 1.8635
H -3.9374 1.1116 0.5769
H -2.3877 -0.6895 3.4916
H -1.2056 0.5556 3.0831
H -0.9019 -1.1281 2.6423
H -3.4458 -1.3360 -0.0675
H -3.8575 -1.6965 1.6150
H -2.3367 -2.2744 0.9463
H -0.8008 1.2179 0.7423
H -1.3232 1.1345 -1.4993
H -0.8440 -1.5800 -0.5603
H 1.3368 -2.2878 -1.0750
H 3.6905 -1.8439 -1.6735
H 2.9456 2.3637 -1.4461
H 0.6096 1.9283 -0.8425

Vibrational wavenumbers, cm⁻¹: 5, 32, 46, 60, 100, 125, 166, 195, 226, 235, 264, 272, 284, 312, 330, 356, 378, 404, 412, 436, 454, 472, 515, 546, 585, 608, 642, 649, 740, 764, 770, 819, 848, 852, 877, 899, 946, 952, 962, 963, 975, 989, 1029, 1035, 1044, 1064, 1092, 1115, 1131, 1144, 1176, 1196, 1206, 1209, 1233, 1257, 1266, 1284, 1318, 1330, 1345, 1360, 1375, 1398, 1401, 1423, 1442, 1483, 1487, 1492, 1498, 1511, 1512, 1531, 1564, 1629, 1670, 3024, 3026, 3034, 3098, 3101, 3104, 3106, 3108, 3114, 3123, 3166, 3171, 3184, 3203, 3216, 3501
Zero-point energy: 705.8 kJ/mol
Entropy at 298.15 K (vibrations below 60 cm^-1 counted as 60): 537.3 J/(mol K)
Rotational constants (GHz): 1.379, 0.168, 0.166

**O=C(CCl)C(=O)c1ccc([N+](=O)[O-])cc1, C9H6ClNO4**

21
C9H6ClNO4
O 0.0620 1.7922 -2.4638
C 0.6002 2.1997 -1.4640
C 1.7059 3.2249 -1.4796
Cl 3.1425 2.4527 -0.7601
C 0.1246 1.7684 -0.0715
O -0.0025 2.6470 0.7551
C -0.2215 0.3501 0.1958
C -0.8171 0.0498 1.4237
C -1.1305 -1.2596 1.7453
C -0.8306 -2.2516 0.8218
N -1.1599 -3.6474 1.1562
O -1.6762 -3.8585 2.2425
O -0.8957 -4.5031 0.3262
C -0.2354 -1.9857 -0.3996
C 0.0689 -0.6675 -0.7138
H 1.9334 3.5087 -2.5001
H 1.4498 4.0823 -0.8655
H -1.0241 0.8547 2.1136
H -1.5932 -1.5231 2.6827
H -0.0240 -2.7951 -1.0794
H 0.5231 -0.4388 -1.6654

Vibrational wavenumbers, cm⁻¹: 23, 26, 51, 70, 81, 124, 135, 209, 238, 283, 302, 361, 403, 416, 473, 512, 534, 557, 625, 638, 684, 725, 743, 772, 827, 855, 864, 893, 913, 977, 993, 1009, 1034, 1122, 1129, 1135, 1198, 1214, 1278, 1324, 1338, 1349, 1385, 1439, 1463, 1530, 1590, 1647, 1653, 1730, 1775, 3111, 3192, 3213, 3224, 3239, 3241
Zero-point energy: 370.1 kJ/mol
Entropy at 298.15 K (vibrations below 60 cm^-1 counted as 60): 493.7 J/(mol K)
Rotational constants (GHz): 1.302, 0.234, 0.226

**CC(=O)CCOC(=N)CB(O)O, C6H12BNO4**

24
C6H12BNO4
C 3.4880 -0.4859 0.9487
C 1.9932 -0.3261 1.0004
O 1.2491 -1.2728 0.8543
C 1.4726 1.0754 1.2313
C -0.0315 1.1685 1.2252
O -0.4578 0.8400 -0.0962
C -1.7977 0.7907 -0.2845
N -2.5863 1.1427 0.6453
C -2.1073 0.2369 -1.6346
B -1.7507 -1.3042 -1.7882
O -2.4535 -1.9894 -2.7360
O -0.8131 -1.9712 -1.0773
H 3.8525 -0.0654 0.0103
H 3.9686 0.0617 1.7580
H 3.7488 -1.5383 0.9936
H 1.9058 1.7336 0.4742
H 1.8591 1.4226 2.1929
H -0.3721 2.1702 1.4818
H -0.4779 0.4683 1.9299
H -3.5467 1.0374 0.3382
H -1.5174 0.7787 -2.3790
H -3.1565 0.3957 -1.8755
H -2.1626 -2.9029 -2.7836
H -0.3065 -1.4662 -0.4295

Vibrational wavenumbers, cm⁻¹: 33, 41, 71, 76, 91, 102, 139, 190, 218, 259, 287, 330, 408, 439, 450, 477, 507, 591, 614, 625, 708, 750, 774, 796, 814, 857, 890, 948, 955, 991, 1024, 1031, 1050, 1086, 1116, 1135, 1157, 1203, 1217, 1247, 1288, 1361, 1386, 1393, 1412, 1430, 1444, 1453, 1455, 1474, 1487, 1513, 1710, 1772, 3040, 3046, 3047, 3069, 3084, 3118, 3120, 3120, 3167, 3530, 3750, 3852
Zero-point energy: 509.7 kJ/mol
Entropy at 298.15 K (vibrations below 60 cm^-1 counted as 60): 485.1 J/(mol K)
Rotational constants (GHz): 1.349, 0.575, 0.434

**NC(=O)[C@@H]1CCN[C@@H](SC/C=C/c2cncs2)CC1, C13H19N3OS2**

38
C13H19N3OS2
N 2.0171 -2.3579 2.5678
C 1.1058 -2.0205 3.5178
O 1.2136 -2.3632 4.6823
C -0.0820 -1.1984 3.0314
C -1.1367 -2.1210 2.3959
C -0.7207 -2.8306 1.1119
N 0.1040 -1.9799 0.2481
C -0.4538 -0.7084 -0.1651
S -2.0181 -0.9665 -1.1046
C -2.3122 0.7220 -1.7128
C -1.1951 1.2180 -2.5630
C -0.4555 2.2907 -2.2521
C 0.6619 2.8060 -3.0199
C 1.4124 3.9163 -2.7342
N 2.4274 4.2117 -3.6063
C 2.4586 3.3293 -4.5606
S 1.2664 2.0886 -4.4659
C -0.6336 0.2862 0.9926
C 0.3168 0.0157 2.1542
H 2.7465 -2.9943 2.8321
H 1.7933 -2.2076 1.5954
H -0.5314 -0.8252 3.9507
H -1.4173 -2.8792 3.1284
H -2.0357 -1.5346 2.2074
H -0.1106 -3.7014 1.3530
H -1.6212 -3.1925 0.6041
H 0.3587 -2.5003 -0.5821
H 0.2565 -0.2842 -0.8753
H -2.4962 1.3928 -0.8739
H -3.2358 0.6373 -2.2859
H -0.9736 0.6408 -3.4553
H -0.6898 2.8528 -1.3536
H 1.2470 4.5533 -1.8787
H 3.1703 3.3466 -5.3707
H -0.4422 1.2860 0.5999
H -1.6688 0.2838 1.3350
H 0.3504 0.8996 2.7920
H 1.3236 -0.1120 1.7600

Vibrational wavenumbers, cm⁻¹: 17, 24, 28, 44, 54, 80, 98, 115, 136, 156, 206, 234, 281, 284, 300, 306, 320, 348, 360, 379, 419, 427, 446, 461, 528, 556, 582, 611, 636, 657, 686, 700, 707, 734, 757, 770, 785, 798, 807, 834, 857, 874, 879, 885, 904, 919, 940, 963, 979, 1024, 1056, 1072, 1080, 1085, 1138, 1142, 1162, 1172, 1193, 1208, 1240, 1247, 1248, 1257, 1265, 1284, 1290, 1305, 1317, 1325, 1348, 1358, 1359, 1364, 1375, 1394, 1403, 1425, 1442, 1468, 1487, 1504, 1510, 1517, 1527, 1545, 1627, 1696, 1754, 3005, 3045, 3052, 3055, 3058, 3061, 3073, 3079, 3088, 3101, 3105, 3108, 3142, 3150, 3220, 3231, 3515, 3522, 3699
Zero-point energy: 827.8 kJ/mol
Entropy at 298.15 K (vibrations below 60 cm^-1 counted as 60): 592.5 J/(mol K)
Rotational constants (GHz): 0.561, 0.134, 0.120

**NC(=O)[C@@H]1CCN[C@@H](SC/C=C\c2cncs2)CC1, C13H19N3OS2**

38
C13H19N3OS2
N -1.7611 -2.8793 -1.1697
C -1.6452 -2.7131 0.1718
O -2.0861 -3.5155 0.9770
C -0.8951 -1.4659 0.5997
C 0.5415 -1.8622 0.9501
C 1.3018 -0.7474 1.6623
N 0.9978 0.5817 1.1217
C -0.0139 1.2959 1.8906
S 0.0657 3.0708 1.5027
C -0.0961 3.0089 -0.3150
C 1.2205 3.1864 -0.9938
C 1.8401 2.3153 -1.8032
C 1.3513 0.9963 -2.1957
C 0.0976 0.5484 -2.5149
N -0.0199 -0.7917 -2.7886
C 1.1455 -1.3708 -2.7039
S 2.4430 -0.3357 -2.2830
C -1.4309 0.7593 1.6901
C -1.6050 -0.7584 1.7577
H -1.4062 -2.2000 -1.8248
H -2.2326 -3.7007 -1.5025
H -0.8541 -0.7772 -0.2462
H 1.0646 -2.1353 0.0317
H 0.5197 -2.7454 1.5925
H 1.0871 -0.7804 2.7377
H 2.3721 -0.9228 1.5530
H 1.8356 1.1477 1.1231
H 0.2165 1.2766 2.9669
H -0.5552 2.0593 -0.5705
H -0.7804 3.8106 -0.5916
H 1.7348 4.1158 -0.7794
H 2.8223 2.5834 -2.1733
H -0.7774 1.1747 -2.5854
H 1.3008 -2.4257 -2.8691
H -2.0610 1.2380 2.4409
H -1.8014 1.0910 0.7173
H -1.2639 -1.1589 2.7145
H -2.6727 -0.9738 1.7094

Vibrational wavenumbers, cm⁻¹: 23, 47, 52, 66, 75, 93, 119, 134, 158, 179, 196, 232, 246, 249, 259, 281, 319, 326, 366, 404, 433, 447, 474, 487, 499, 532, 571, 608, 623, 639, 665, 695, 742, 751, 764, 776, 781, 800, 808, 810, 851, 880, 892, 894, 915, 924, 966, 988, 992, 1014, 1036, 1057, 1086, 1112, 1114, 1134, 1144, 1168, 1187, 1192, 1200, 1233, 1252, 1267, 1270, 1280, 1286, 1294, 1308, 1341, 1342, 1353, 1377, 1379, 1388, 1411, 1430, 1441, 1443, 1460, 1476, 1486, 1491, 1497, 1511, 1556, 1646, 1683, 1755, 2945, 2981, 3035, 3036, 3046, 3062, 3068, 3077, 3086, 3089, 3094, 3148, 3157, 3174, 3227, 3230, 3530, 3531, 3699
Zero-point energy: 827.5 kJ/mol
Entropy at 298.15 K (vibrations below 60 cm^-1 counted as 60): 582.9 J/(mol K)
Rotational constants (GHz): 0.381, 0.306, 0.206

**NC(=O)[C@@H]1CCN[C@H](SC/C=C\c2cncs2)CC1, C13H19N3OS2**

38
C13H19N3OS2
N 0.2556 -3.0017 -4.6285
C -0.1780 -2.2285 -3.6001
O -1.1766 -2.5142 -2.9615
C 0.7046 -1.0375 -3.2595
C 1.7029 -1.4668 -2.1680
C 1.0506 -1.9393 -0.8631
N -0.0890 -1.1593 -0.4054
C 0.1330 0.2684 -0.3463
S -1.3090 1.0699 0.4145
C -1.4998 0.0508 1.9102
C -0.2543 -0.0388 2.7257
C 0.1627 0.8135 3.6754
C -0.4546 2.0356 4.1570
C -0.0521 2.7263 5.2746
N -0.7395 3.8672 5.5792
C -1.6731 4.0657 4.6919
S -1.7673 2.8948 3.4388
C 0.3554 0.9975 -1.7002
C -0.1557 0.1930 -2.8890
H 1.0342 -2.7341 -5.1977
H -0.2812 -3.8131 -4.8752
H 1.2995 -0.7915 -4.1425
H 2.3664 -0.6245 -1.9701
H 2.3360 -2.2692 -2.5545
H 0.6965 -2.9631 -0.9787
H 1.8113 -1.9491 -0.0780
H -0.8884 -1.3686 -0.9928
H 0.9930 0.4389 0.3056
H -1.8080 -0.9435 1.5996
H -2.3195 0.5148 2.4587
H 0.3780 -0.8913 2.5116
H 1.0895 0.5770 4.1859
H 0.7629 2.4127 5.9091
H -2.3501 4.9052 4.7135
H 1.4142 1.2310 -1.8211
H -0.1618 1.9588 -1.6775
H -0.2130 0.8483 -3.7586
H -1.1752 -0.1348 -2.6832

Vibrational wavenumbers, cm⁻¹: 15, 23, 30, 36, 43, 75, 83, 129, 159, 181, 193, 199, 232, 253, 266, 314, 319, 333, 350, 378, 411, 451, 474, 492, 559, 562, 587, 599, 615, 658, 670, 680, 705, 737, 745, 773, 788, 800, 805, 828, 835, 876, 880, 888, 900, 905, 949, 983, 991, 1007, 1015, 1056, 1077, 1096, 1107, 1150, 1150, 1174, 1187, 1194, 1219, 1226, 1238, 1251, 1270, 1281, 1287, 1289, 1300, 1333, 1335, 1361, 1368, 1385, 1393, 1396, 1404, 1438, 1445, 1476, 1486, 1490, 1501, 1516, 1519, 1533, 1627, 1682, 1752, 3025, 3030, 3034, 3042, 3043, 3053, 3067, 3075, 3082, 3098, 3102, 3130, 3151, 3177, 3218, 3229, 3510, 3607, 3750
Zero-point energy: 826.6 kJ/mol
Entropy at 298.15 K (vibrations below 60 cm^-1 counted as 60): 593.4 J/(mol K)
Rotational constants (GHz): 1.057, 0.119, 0.116